**Computed conformers of CC(C)[C@H](F)C(C)(C)n1c(F)cc(Oc2nnon2)c1C(N)=O (isolated molecules, atoms numbered as in the SMILES, hydrogens last, machine-learned potential, ±0.004 eV)**

conformer,shape,relative energy (eV)
1,C1-C2-C4-F5 59°; C2-C4-C6-C7 -39°; C4-C6-N9-C10 -104°; C12-C13-O14-C15 7°; C13-O14-C15-N16 179°,0.000
2,C1-C2-C4-F5 -31°; C2-C4-C6-C7 67°; C4-C6-N9-C10 -101°; C12-C13-O14-C15 87°; C13-O14-C15-N16 177°,0.003
3,C1-C2-C4-F5 -51°; C2-C4-C6-C7 58°; C4-C6-N9-C10 -69°; C12-C13-O14-C15 -14°; C13-O14-C15-N16 -178°,0.015
4,C1-C2-C4-F5 -57°; C2-C4-C6-C7 51°; C4-C6-N9-C10 -44°; C12-C13-O14-C15 -87°; C13-O14-C15-N16 -178°,0.020
5,C1-C2-C4-F5 176°; C2-C4-C6-C7 49°; C4-C6-N9-C10 133°; C12-C13-O14-C15 -82°; C13-O14-C15-N16 -48°; hydrogen bond N22-H···N16 2.19 Å,0.037